Bond dissociation enthalpy by substituent, calculated (gas phase, 298.15 K, machine-learned potential, ±0.02 eV)

substituent,molecule,product,bond dissociation enthalpy (eV)
H,NC(=O)NC1CC1,[NH]C(=O)NC1CC1 + [H],4.713
4-cyanophenyl,N#Cc1ccc(NC(=O)NC2CC2)cc1,N#Cc1ccc([N]C(=O)NC2CC2)cc1 + [H],4.121
isopropyl,CC(C)NC(=O)NC1CC1,CC(C)[N]C(=O)NC1CC1 + [H],4.490
methylsulfonyl,CS(=O)(=O)NC(=O)NC1CC1,CS(=O)(=O)[N]C(=O)NC1CC1 + [H],4.808
dimethylamino,CN(C)NC(=O)NC1CC1,CN(C)[N]C(=O)NC1CC1 + [H],3.621
silyl,O=C(N[SiH3])NC1CC1,O=C([N][SiH3])NC1CC1 + [H],4.829

substituent,molecule,product,bond dissociation enthalpy (eV)
acetoxy,CC(=O)ON1CCN(C(C)=O)CC1,CC(=O)ON1[CH]CN(C(C)=O)CC1 + [H],4.197
acetyl,CC(=O)N1CCN(C(C)=O)CC1,CC(=O)N1[CH]CN(C(C)=O)CC1 + [H],4.080
dimethylamino,CC(=O)N1CCN(N(C)C)CC1,CC(=O)N1C[CH]N(N(C)C)CC1 + [H],4.027
vinyl,C=CN1CCN(C(C)=O)CC1,C=CN1[CH]CN(C(C)=O)CC1 + [H],4.021
methylthio,CSN1CCN(C(C)=O)CC1,CSN1[CH]CN(C(C)=O)CC1 + [H],4.051
hydroxy,CC(=O)N1CCN(O)CC1,CC(=O)N1C[CH]N(O)CC1 + [H],4.171
cyclopropyl,CC(=O)N1CCN(C2CC2)CC1,CC(=O)N1C[CH]N(C2CC2)CC1 + [H],4.187
methylsulfonyl,CC(=O)N1CCN(S(C)(=O)=O)CC1,CC(=O)N1C[CH]N(S(C)(=O)=O)CC1 + [H],4.216
mercapto,CC(=O)N1CCN(S)CC1,CC(=O)N1C[CH]N(S)CC1 + [H],4.095
formyl,CC(=O)N1CCN(C=O)CC1,CC(=O)N1C[CH]N(C=O)CC1 + [H],4.097
ethyl,CCN1CCN(C(C)=O)CC1,CCN1[CH]CN(C(C)=O)CC1 + [H],4.024
fluoro,CC(=O)N1CCN(F)CC1,CC(=O)N1C[CH]N(F)CC1 + [H],4.205
benzyl,CC(=O)N1CCN(Cc2ccccc2)CC1,CC(=O)N1C[CH]N(Cc2ccccc2)CC1 + [H],4.050
trifluoromethyl,CC(=O)N1CCN(C(F)(F)F)CC1,CC(=O)N1C[CH]N(C(F)(F)F)CC1 + [H],4.194
carbamoyl,CC(=O)N1CCN(C(N)=O)CC1,CC(=O)N1C[CH]N(C(N)=O)CC1 + [H],4.048
phenyl,CC(=O)N1CCN(c2ccccc2)CC1,CC(=O)N1C[CH]N(c2ccccc2)CC1 + [H],3.960
amino,CC(=O)N1CCN(N)CC1,CC(=O)N1C[CH]N(N)CC1 + [H],4.061
methoxycarbonyl,COC(=O)N1CCN(C(C)=O)CC1,COC(=O)N1[CH]CN(C(C)=O)CC1 + [H],4.088
ethynyl,C#CN1CCN(C(C)=O)CC1,C#CN1[CH]CN(C(C)=O)CC1 + [H],4.079
carboxy,CC(=O)N1CCN(C(=O)O)CC1,CC(=O)N1C[CH]N(C(=O)O)CC1 + [H],4.118
aminomethyl,CC(=O)N1CCN(CN)CC1,CC(=O)N1C[CH]N(CN)CC1 + [H],4.053
cyano,CC(=O)N1CCN(C#N)CC1,CC(=O)N1C[CH]N(C#N)CC1 + [H],4.138
H,CC(=O)N1CCNCC1,CC(=O)N1C[CH]NCC1 + [H],4.015
methoxy,CON1CCN(C(C)=O)CC1,CON1[CH]CN(C(C)=O)CC1 + [H],4.156
methyl,CC(=O)N1CCN(C)CC1,CC(=O)N1C[CH]N(C)CC1 + [H],4.020
nitro,CC(=O)N1CCN([N+](=O)[O-])CC1,CC(=O)N1C[CH]N([N+](=O)[O-])CC1 + [H],4.109
isopropyl,CC(=O)N1CCN(C(C)C)CC1,CC(=O)N1C[CH]N(C(C)C)CC1 + [H],3.973
acetamido,CC(=O)NN1CCN(C(C)=O)CC1,CC(=O)NN1[CH]CN(C(C)=O)CC1 + [H],4.199
tert-butyl,CC(=O)N1CCN(C(C)(C)C)CC1,CC(=O)N1C[CH]N(C(C)(C)C)CC1 + [H],4.086
hydroxymethyl,CC(=O)N1CCN(CO)CC1,CC(=O)N1C[CH]N(CO)CC1 + [H],4.066

substituent,molecule,product,bond dissociation enthalpy (eV)
H,O=CCCC(=O)C(=O)O,[CH]=O + [CH2]CC(=O)C(=O)O,3.660
carboxy,O=C(O)C(=O)CCC(=O)C(=O)O,O=[C]C(=O)O + [CH2]CC(=O)C(=O)O,3.762
isopropenyl,C=C(C)C(=O)CCC(=O)C(=O)O,C=C(C)[C]=O + [CH2]CC(=O)C(=O)O,3.686
hydroxy,O=C(O)CCC(=O)C(=O)O,O=[C]O + [CH2]CC(=O)C(=O)O,4.057
methyl,CC(=O)CCC(=O)C(=O)O,C[C]=O + [CH2]CC(=O)C(=O)O,3.685
formyl,O=CC(=O)CCC(=O)C(=O)O,O=[C]C=O + [CH2]CC(=O)C(=O)O,3.651
acetoxy,CC(=O)OC(=O)CCC(=O)C(=O)O,CC(=O)O[C]=O + [CH2]CC(=O)C(=O)O,3.911
4-chlorophenyl,O=C(O)C(=O)CCC(=O)c1ccc(Cl)cc1,[CH2]CC(=O)C(=O)O + O=[C]c1ccc(Cl)cc1,3.718